Electron affinities of radicals, calculated (isolated molecules, 298.15 K, ±2 kJ/mol)

| radical | anion | electron affinity (kJ/mol) |
| --- | --- | --- |
| [CH2]C(=O)c1ccc(C(C)C)s1 | [CH2-]C(=O)c1ccc(C(C)C)s1 | 201.6 |
| [CH2]C(=O)c1ccc(C(N)=O)s1 | [CH2-]C(=O)c1ccc(C(N)=O)s1 | 240.1 |
| [CH2]C(=O)c1ccc(C=O)s1 | [CH2-]C(=O)c1ccc(C=O)s1 | 248.4 |
| CC(=O)c1ccc(C([NH])=O)s1 | CC(=O)c1ccc(C([NH-])=O)s1 | 334.1 |